Conformers of O=Cc1cc(O)no1, computed (gas phase, atoms numbered as in the SMILES, hydrogens last, from a machine-learned potential, ±0.1 kcal/mol)

| conformer | shape | relative energy (kcal/mol) |
| --- | --- | --- |
| 1 | O1-C2-C3-C4 0°; C4-C5-O6-H11 -180° | 0.00 |
| 2 | O1-C2-C3-C4 179°; C4-C5-O6-H11 180° | 1.43 |
| 3 | O1-C2-C3-C4 0°; C4-C5-O6-H11 0° | 3.46 |
| 4 | O1-C2-C3-C4 -180°; C4-C5-O6-H11 -2° | 5.43 |